**Bonds broken and formed, calculated (isolated molecules, 298.15 K, bond dissociation enthalpies in kJ/mol, ±2 kJ/mol)**

N#Cc1oc(C(N)=O)cc1[N+](=O)[O-] + O -> NC(=O)O + N#Cc1occc1[N+](=O)[O-]
Broken: C-C in N#Cc1oc(C(N)=O)cc1[N+](=O)[O-] 458, O-H in O 496
Formed: C-O in NC(=O)O 457, C-H in N#Cc1occc1[N+](=O)[O-] 508
ΔH = 954 - 965 = -11 kJ/mol